# Dissociation curves, calculated (isolated molecules, molecules kept rigid in the shapes that they have in contact, zero with the same shapes far apart, from a machine-learned potential, ±0.4 kJ/mol)

## C#C/C=C/CCl and c1ccoc1, Cl···C

| distance (Å) | interaction energy (kJ/mol) |
| --- | --- |
| 3.31 | -10.3 |
| 3.51 | -16.3 |
| 3.71 | -17.6 |
| 3.91 | -16.8 |
| 4.11 | -15.1 |
| 4.41 | -12.1 |
| 4.71 | -9.4 |
| 5.21 | -6.0 |
| 5.71 | -3.8 |
| 6.71 | -1.6 |
| 7.71 | -0.7 |
| 9.71 | -0.2 |

## CO and BrBr, O···Br

| distance (Å) | interaction energy (kJ/mol) |
| --- | --- |
| 2.27 | -4.7 |
| 2.47 | -18.6 |
| 2.67 | -21.7 |
| 2.87 | -20.2 |
| 3.07 | -17.3 |
| 3.37 | -12.6 |
| 3.67 | -8.9 |
| 4.17 | -5.0 |
| 4.67 | -2.9 |
| 5.67 | -1.0 |
| 6.67 | -0.3 |
| 8.67 | -0.1 |

## CC(=C=O)C[SiH3] and CC, Si···C

| distance (Å) | interaction energy (kJ/mol) |
| --- | --- |
| 3.50 | -4.8 |
| 3.70 | -8.8 |
| 3.90 | -9.7 |
| 4.10 | -9.2 |
| 4.30 | -8.1 |
| 4.60 | -6.2 |
| 4.90 | -4.6 |
| 5.40 | -2.6 |
| 5.90 | -1.5 |
| 6.90 | -0.6 |
| 7.90 | -0.3 |
| 9.90 | -0.1 |

## CC(F)F and C#N, C···C

| distance (Å) | interaction energy (kJ/mol) |
| --- | --- |
| 3.17 | -7.5 |
| 3.37 | -12.8 |
| 3.57 | -14.0 |
| 3.77 | -13.3 |
| 3.97 | -11.9 |
| 4.27 | -9.7 |
| 4.57 | -7.7 |
| 5.07 | -5.3 |
| 5.57 | -3.8 |
| 6.57 | -2.1 |
| 7.57 | -1.3 |
| 9.57 | -0.6 |

## O=[N+]([O-])[C@@H]1C=N1 and c1cnc[nH]1, H···N

| distance (Å) | interaction energy (kJ/mol) |
| --- | --- |
| 1.72 | -21.8 |
| 1.92 | -36.1 |
| 2.12 | -39.3 |
| 2.32 | -37.4 |
| 2.52 | -33.5 |
| 2.82 | -26.8 |
| 3.12 | -21.0 |
| 3.62 | -14.1 |
| 4.12 | -9.7 |
| 5.12 | -5.1 |
| 6.12 | -3.0 |
| 8.12 | -1.3 |

## OCCCCF and Clc1ccccc1, C···Cl

| distance (Å) | interaction energy (kJ/mol) |
| --- | --- |
| 3.68 | -10.4 |
| 3.88 | -15.2 |
| 4.08 | -16.4 |
| 4.28 | -15.7 |
| 4.48 | -14.2 |
| 4.78 | -11.6 |
| 5.08 | -9.2 |
| 5.58 | -6.1 |
| 6.08 | -4.0 |
| 7.08 | -1.9 |
| 8.08 | -1.0 |
| 10.08 | -0.3 |